Computed bond dissociation enthalpies (gas phase, 298.15 K, some bonds left out, ±0.5 kcal/mol)

C#Cc1cc(C2CC2)on1

bond: radicals formed, bond dissociation enthalpy (kcal/mol)
C-C: [C]#C + [c]1cc(C2CC2)on1, 140.5
C-H: C#Cc1[c]c(C2CC2)on1 + hydrogen atom ([H]), 121.8
C-C: C#Cc1c[c]on1 + [CH]1CC1, 121.2
C-H: C#Cc1cc(C2[CH]C2)on1 + hydrogen atom ([H]), 108.9
C-H: C#Cc1cc([C]2CC2)on1 + hydrogen atom ([H]), 98.4

C#Cc1cc(C=O)no1

C-C: [C]#C + O=Cc1c[c]on1, 144.7
C-H: [C]#Cc1cc(C=O)no1 + hydrogen atom ([H]), 132.6
C-H: C#Cc1[c]c(C=O)no1 + hydrogen atom ([H]), 123.5
C-C: C#Cc1c[c]no1 + formyl radical ([CH]=O), 100.9
C-H: C#Cc1cc([C]=O)no1 + hydrogen atom ([H]), 93.1